Proton affinities, calculated (isolated molecules, 298.15 K, machine-learned potential, ±0.02 eV):

O=[N+]([O-])Cc1nnno1:

ion formed: atom | proton affinity (eV)
O=[N+]([O-])Cc1[nH+]nno1: N | 8.113
O=[N+]([O-])Cc1n[nH+]no1: N | 7.675
O=[N+]([O-])Cc1nn[nH+]o1: N | 7.213

C=CC(=O)CC1CO1:

C=CC(=[OH+])CC1CO1: O | 9.070

O=Cc1nc(C2CC2)co1:

O=Cc1[nH+]c(C2CC2)co1: N | 9.213
[OH+]=Cc1nc(C2CC2)co1: O | 8.634

Cc1cnsc1C(F)(F)CC(=O)C1CCCCC1:

Cc1c[nH+]sc1C(F)(F)CC(=O)C1CCCCC1: N | 9.387
Cc1cnsc1C(F)(F)CC(=[OH+])C1CCCCC1: O | 8.586